# Reaction energies, calculated (isolated molecules, 298.15 K, from a machine-learned potential, ±0.5 kcal/mol)

reaction: type | heat of reaction (kcal/mol) | ΔG (kcal/mol) | log10 K
N=COC(CO)C1CC=CCC1 -> C=CC(CO)OC=N + 1,3-butadiene, C=CC=C: reverse of the Diels-Alder reaction with 1,3-butadiene | 39.7 | 25.3 | -18.6
C=CC(N)OCN -> C=CC(N)OC=N + hydrogen, [H][H]: reverse of the hydrogenation of the C=N bond | 12.9 | 4.9 | -3.6
C=CC(=O)OC=N + hydrogen, [H][H] -> C=CC(O)OC=N: reverse of the loss of hydrogen from the alcohol | -9.4 | 0.2 | -0.2